## Conformers (calculated, gas phase, atoms numbered as in the SMILES, hydrogens last, ±0.004 eV)

### O=[N+]([O-])[C@@H]1CCCC[C@@H]2CCCC[C@@H]21

| conformer | shape | relative energy (eV) |
| --- | --- | --- |
| 1 | O1-N2-C4-C5 48°; C8 on C9 axial; C4 on C14 equatorial | 0.000 |
| 2 | O1-N2-C4-C5 -151° | 0.166 |
| 3 | O1-N2-C4-C5 24° | 0.198 |
| 4 | O1-N2-C4-C5 56° | 0.260 |
| 5 | O1-N2-C4-C5 -112° | 0.274 |

### O=[N+]([O-])[C@@H]1CCCC[C@@H]2CCCC[C@H]21

| conformer | shape | relative energy (eV) |
| --- | --- | --- |
| 1 | O1-N2-C4-C5 -121°; C8 on C9 equatorial; C4 on C14 equatorial | 0.000 |
| 2 | O1-N2-C4-C5 47°; C8 on C9 equatorial; C4 on C14 equatorial | 0.045 |
| 3 | O1-N2-C4-C5 -91°; C8 on C9 equatorial; C4 on C14 equatorial | 0.080 |
| 4 | O1-N2-C4-C5 71° | 0.165 |
| 5 | O1-N2-C4-C5 67° | 0.190 |

### O=[N+]([O-])[C@@H]1CCCC[C@H]2CCCC[C@@H]21

| conformer | shape | relative energy (eV) |
| --- | --- | --- |
| 1 | O1-N2-C4-C5 -157°; C8 on C9 equatorial; C4 on C14 equatorial | 0.000 |
| 2 | O1-N2-C4-C5 95°; C8 on C9 equatorial; C4 on C14 equatorial | 0.053 |
| 3 | O1-N2-C4-C5 92°; C8 on C9 equatorial; C4 on C14 equatorial | 0.065 |
| 4 | O1-N2-C4-C5 24° | 0.181 |
| 5 | O1-N2-C4-C5 51° | 0.204 |

### O=[N+]([O-])[C@@H]1CCCC[C@H]2CCCC[C@H]21

| conformer | shape | relative energy (eV) |
| --- | --- | --- |
| 1 | O1-N2-C4-C5 -115°; C8 on C9 axial; C4 on C14 equatorial | 0.000 |
| 2 | O1-N2-C4-C5 52°; C8 on C9 equatorial; C4 on C14 axial | 0.043 |
| 3 | O1-N2-C4-C5 113°; C8 on C9 axial; C4 on C14 equatorial | 0.085 |
| 4 | O1-N2-C4-C5 64° | 0.145 |

### O=[N+]([O-])[C@@H]1CCCC[C@H]2CCCC[C@H]2C1

| conformer | shape | relative energy (eV) |
| --- | --- | --- |
| 1 | O1-N2-C4-C5 48°; C8 on C9 equatorial; C15 on C14 axial | 0.000 |
| 2 | O1-N2-C4-C5 -75°; C8 on C9 equatorial; C15 on C14 axial | 0.028 |
| 3 | O1-N2-C4-C5 63°; C8 on C9 equatorial; C15 on C14 axial | 0.029 |
| 4 | O1-N2-C4-C5 -114°; C8 on C9 axial; C15 on C14 equatorial | 0.128 |
| 5 | O1-N2-C4-C5 -135°; C8 on C9 equatorial; C15 on C14 axial | 0.211 |

### O=[N+]([O-])[C@@H]1CCCC[C@@H]2CCO[C@@H]2C1

| conformer | shape | relative energy (eV) |
| --- | --- | --- |
| 1 | O1-N2-C4-C5 105° | 0.000 |
| 2 | O1-N2-C4-C5 98° | 0.111 |
| 3 | O1-N2-C4-C5 -5° | 0.160 |
| 4 | O1-N2-C4-C5 68° | 0.197 |
| 5 | O1-N2-C4-C5 167° | 0.204 |